## Computed bond lengths and angles (isolated molecules, atoms numbered as in the SMILES, hydrogens last)

### CC(=O)OCNC(=O)c1cccc(OC(C)=O)c1

bond: length (Å)
C1-C2: 1.497
C2=O3: 1.208
C2-O4: 1.344
O4-C5: 1.441
C5-N6: 1.420
N6-C7: 1.367
C7=O8: 1.217
C7-C9: 1.496
C9:C10: 1.393
C10:C11: 1.391
C11:C12: 1.388
C12:C13: 1.389
C13-O14: 1.390
O14-C15: 1.365
C15-C16: 1.497
C15=O17: 1.198
C13:C18: 1.381
C18:C9: 1.394
C1-H19: 1.088
C1-H20: 1.087
C1-H21: 1.084
C5-H22: 1.083
C5-H23: 1.086
N6-H24: 1.003
C10-H25: 1.082
C11-H26: 1.080
C12-H27: 1.079
C16-H28: 1.088
C16-H29: 1.084
C16-H30: 1.088
C18-H31: 1.080

angle: value (degrees)
C1-C2-O3: 125.5
C1-C2-O4: 111.3
O3-C2-O4: 123.1
C2-O4-C5: 114.3
O4-C5-N6: 112.6
C5-N6-C7: 121.7
N6-C7-O8: 122.5
N6-C7-C9: 115.7
O8-C7-C9: 121.8
C7-C9-C10: 123.4
C7-C9-C18: 116.8
C10-C9-C18: 119.8
C9-C10-C11: 119.9
C10-C11-C12: 120.6

### C[Si](C)(C)c1ccncc1C(=O)O

bond: length (Å)
C1-Si2: 1.864
Si2-C3: 1.875
Si2-C4: 1.865
Si2-C5: 1.910
C5:C6: 1.397
C6:C7: 1.391
C7:N8: 1.333
N8:C9: 1.333
C9:C10: 1.396
C10-C11: 1.480
C11=O12: 1.207
C11-O13: 1.346
C10:C5: 1.408
C1-H14: 1.091
C1-H15: 1.092
C1-H16: 1.086
C3-H17: 1.091
C3-H18: 1.091
C3-H19: 1.092
C4-H20: 1.091
C4-H21: 1.092
C4-H22: 1.086
C6-H23: 1.080
C7-H24: 1.083
C9-H25: 1.081
O13-H26: 0.965

angle: value (degrees)
C1-Si2-C3: 106.6
C1-Si2-C4: 114.0
C1-Si2-C5: 111.8
C3-Si2-C4: 106.4
C3-Si2-C5: 105.7
C4-Si2-C5: 111.8
Si2-C5-C6: 117.8
Si2-C5-C10: 127.6
C6-C5-C10: 114.6
C5-C6-C7: 121.0
C6-C7-N8: 123.9
C7-N8-C9: 116.2
N8-C9-C10: 124.0
C9-C10-C11: 119.2

### CC(=O)[C@@H]1CC[C@@H]2NCC[C@@]2(F)N1

bond: length (Å)
C1-C2: 1.509
C2=O3: 1.210
C2-C4: 1.537
C4-C5: 1.527
C5-C6: 1.531
C6-C7: 1.509
C7-N8: 1.455
N8-C9: 1.480
C9-C10: 1.559
C10-C11: 1.512
C11-F12: 1.440
C11-N13: 1.407
N13-C4: 1.471
C11-C7: 1.522
C1-H14: 1.089
C1-H15: 1.085
C1-H16: 1.091
C4-H17: 1.095
C5-H18: 1.091
C5-H19: 1.087
C6-H20: 1.089
C6-H21: 1.091
C7-H22: 1.096
N8-H23: 1.013
C9-H24: 1.087
C9-H25: 1.089
C10-H26: 1.088
C10-H27: 1.088
N13-H28: 1.011

angle: value (degrees)
C1-C2-O3: 121.6
C1-C2-C4: 117.1
O3-C2-C4: 121.2
C2-C4-C5: 112.0
C2-C4-N13: 114.2
C5-C4-N13: 110.9
C4-C5-C6: 112.8
C5-C6-C7: 107.2
C6-C7-N8: 118.5
C6-C7-C11: 110.9
N8-C7-C11: 104.0
C7-N8-C9: 103.9
N8-C9-C10: 108.0
C9-C10-C11: 102.4